Computed bond dissociation enthalpies (gas phase, 298.15 K, machine-learned potential, ±0.4 kcal/mol)

CSC(=O)CC1CO1:

bond	radicals formed	bond dissociation enthalpy (kcal/mol)
C-S	C[S] + O=[C]CC1CO1	75.4
C-S	[CH3] + O=C([S])CC1CO1	78.0
C-C	CS[C]=O + [CH2]C1CO1	79.8
C-C	[CH2]C(=O)SC + [CH]1CO1	90.3
C-H	CSC(=O)[CH]C1CO1 + [H]	91.3
C-H	[CH2]SC(=O)CC1CO1 + [H]	95.7
C-H	CSC(=O)C[C]1CO1 + [H]	102.3
C-H	CSC(=O)CC1[CH]O1 + [H]	104.0

CSC(=O)CCCO:

bond	radicals formed	bond dissociation enthalpy (kcal/mol)
C-S	C[S] + O=[C]CCCO	75.9
C-S	[CH3] + O=C([S])CCCO	78.1
C-C	CS[C]=O + [CH2]CCO	84.7
C-C	[CH2]C(=O)SC + [CH2]CO	86.4
C-C	[CH2]CC(=O)SC + [CH2]O	88.2
C-H	CSC(=O)[CH]CCO + [H]	92.6
C-H	CSC(=O)CC[CH]O + [H]	93.2
C-H	[CH2]SC(=O)CCCO + [H]	95.7
C-O	[CH2]CCC(=O)SC + [OH]	95.8
C-H	CSC(=O)C[CH]CO + [H]	98.7
O-H	CSC(=O)CCC[O] + [H]	105.6

CSC(=O)CCF:

bond	radicals formed	bond dissociation enthalpy (kcal/mol)
C-S	C[S] + O=[C]CCF	75.7
C-S	[CH3] + O=C([S])CCF	78.2
C-C	CS[C]=O + [CH2]CF	83.0
C-C	[CH2]C(=O)SC + [CH2]F	86.3
C-H	CSC(=O)[CH]CF + [H]	94.3
C-H	[CH2]SC(=O)CCF + [H]	95.8
C-H	CSC(=O)C[CH]F + [H]	100.3
C-F	[CH2]CC(=O)SC + [F]	112.4

CSC(=O)CCN:

bond	radicals formed	bond dissociation enthalpy (kcal/mol)
C-S	C[S] + NCC[C]=O	75.3
C-S	[CH3] + NCCC(=O)[S]	77.5
C-C	[CH2]C(=O)SC + [CH2]N	78.5
C-C	CS[C]=O + [CH2]CN	84.3
C-N	[CH2]CC(=O)SC + [NH2]	86.8
C-H	CSC(=O)C[CH]N + [H]	91.2
C-H	CSC(=O)[CH]CN + [H]	93.6
C-H	[CH2]SC(=O)CCN + [H]	95.6
N-H	CSC(=O)CC[NH] + [H]	100.9

CSC(=O)CCO:

bond	radicals formed	bond dissociation enthalpy (kcal/mol)
C-S	C[S] + O=[C]CCO	75.9
C-S	[CH3] + O=C([S])CCO	78.0
C-C	[CH2]C(=O)SC + [CH2]O	83.6
C-C	CS[C]=O + [CH2]CO	85.0
C-H	CSC(=O)C[CH]O + [H]	94.4
C-H	CSC(=O)[CH]CO + [H]	94.5
C-H	[CH2]SC(=O)CCO + [H]	95.9
C-O	[CH2]CC(=O)SC + [OH]	96.2
O-H	CSC(=O)CC[O] + [H]	107.5

CSC(=O)CF:

bond	radicals formed	bond dissociation enthalpy (kcal/mol)
C-S	C[S] + O=[C]CF	76.0
C-S	[CH3] + O=C([S])CF	78.1
C-C	CS[C]=O + [CH2]F	81.6
C-H	CSC(=O)[CH]F + [H]	92.8
C-H	[CH2]SC(=O)CF + [H]	95.9
C-F	[CH2]C(=O)SC + [F]	104.3

CSC(=O)CN(C)C:

bond	radicals formed	bond dissociation enthalpy (kcal/mol)
C-S	[CH3] + CN(C)CC(=O)[S]	73.5
C-S	C[S] + CN(C)C[C]=O	74.3
C-N	[CH2]C(=O)SC + C[N]C	74.4
C-C	CS[C]=O + [CH2]N(C)C	74.5
C-N	C[N]CC(=O)SC + [CH3]	79.2
C-H	CSC(=O)[CH]N(C)C + [H]	80.1
C-H	[CH2]N(C)CC(=O)SC + [H]	94.3
C-H	[CH2]SC(=O)CN(C)C + [H]	97.2

CSC(=O)CNC(C)=O:

bond	radicals formed	bond dissociation enthalpy (kcal/mol)
C-S	C[S] + CC(=O)NC[C]=O	76.3
C-C	CS[C]=O + [CH2]NC(C)=O	76.3
C-S	[CH3] + CC(=O)NCC(=O)[S]	77.7
C-H	CSC(=O)[CH]NC(C)=O + [H]	81.9
C-C	CSC(=O)CN[C]=O + [CH3]	89.2
C-N	[CH2]C(=O)SC + CC([NH])=O	90.4
C-H	[CH2]SC(=O)CNC(C)=O + [H]	96.1
C-N	CSC(=O)C[NH] + C[C]=O	96.6
C-H	[CH2]C(=O)NCC(=O)SC + [H]	98.5
N-H	CSC(=O)C[N]C(C)=O + [H]	108.8